**Reaction thermochemistry (computed, isolated molecules, 298.15 K, ±0.8 kcal/mol)**

| reaction | type | reaction enthalpy (kcal/mol) |
| --- | --- | --- |
| CC(=O)c1ccc2cc(CN)oc2c1 + O (water) ⇌ CC(O)(O)c1ccc2cc(CN)oc2c1 | hydration of the carbonyl group | -2.6 |
| CC(=O)c1ccc2cc(F)oc2c1 + O (water) ⇌ CC(O)(O)c1ccc2cc(F)oc2c1 | hydration of the carbonyl group | -2.7 |
| CC(=O)c1ccc2cc(N)oc2c1 + ClCl (chlorine) ⇌ CC(=O)c1ccc2cc(N)oc2c1Cl + Cl (hydrogen chloride) | chlorination of the aromatic ring | -23.3 |